## Deprotonation enthalpies (computed, gas phase, 298.15 K, machine-learned potential, ±2 kJ/mol)

### COCC(C)CC(=O)O

ion formed: atom, deprotonation enthalpy (kJ/mol)
COCC(C)CC(=O)[O-]: O, 1439
COCC(C)[CH-]C(=O)O: C, 1529

### CC(C)c1cc(S(C)(=O)=O)on1

[CH2-]S(=O)(=O)c1cc(C(C)C)no1: C, 1483

### Nc1nc2ccc(CO)cc2[nH]1

Nc1nc2ccc(CO)cc2[n-]1: N, 1407
[NH-]c1nc2ccc(CO)cc2[nH]1: N, 1447
Nc1nc2ccc(C[O-])cc2[nH]1: O, 1546

### CC#CC(Cc1ccc(F)cc1)OC(C)=O

[CH2-]C(=O)OC(C#CC)Cc1ccc(F)cc1: C, 1524

### CC(C)C(=O)OO

CC(C)C(=O)O[O-]: O, 1484
C[C-](C)C(=O)OO: C, 1512